## Vibrations (computed, gas phase, harmonic)

### CC(C)(C)C(=O)CCC(=O)O, C8H14O3

Frequencies (harmonic, cm-1): 36, 39, 55, 90, 186, 199, 220, 254, 274, 282, 302, 329, 358, 370, 441, 500, 521, 561, 598, 639, 655, 740, 830, 848, 950, 956, 960, 967, 992, 1014, 1047, 1070, 1109, 1164, 1214, 1243, 1257, 1270, 1305, 1325, 1394, 1401, 1405, 1431, 1433, 1454, 1461, 1485, 1488, 1492, 1506, 1512, 1524, 1760, 1813, 3032, 3036, 3042, 3052, 3072, 3106, 3110, 3114, 3116, 3118, 3126, 3130, 3137, 3775
Zero-point energy: 5.809 eV
Entropy at 298.15 K (vibrations below 60 cm^-1 counted as 60): 461.3 J/(mol K)
Rotational constants (GHz): 2.150, 0.620, 0.609

### CC(C)(C)C[SiH2]Cc1ccccc1, C12H20Si

Frequencies (harmonic, cm-1): 38, 44, 58, 79, 102, 172, 190, 233, 271, 280, 289, 316, 326, 337, 388, 396, 410, 431, 478, 495, 573, 628, 644, 666, 711, 728, 763, 775, 790, 819, 838, 857, 897, 925, 942, 950, 958, 959, 973, 985, 1002, 1018, 1034, 1046, 1050, 1080, 1135, 1140, 1173, 1180, 1193, 1200, 1241, 1276, 1298, 1313, 1330, 1361, 1399, 1403, 1426, 1448, 1455, 1486, 1487, 1490, 1492, 1513, 1513, 1521, 1531, 1629, 1651, 2221, 2228, 3007, 3020, 3022, 3026, 3040, 3055, 3093, 3095, 3096, 3100, 3101, 3103, 3107, 3168, 3169, 3185, 3194, 3207
Zero-point energy: 7.778 eV
Entropy at 298.15 K (vibrations below 60 cm^-1 counted as 60): 501.0 J/(mol K)
Rotational constants (GHz): 1.004, 0.482, 0.403

### CNS(=O)(=O)c1c(/C=N/O)nnn1C(C)=O, C6H9N5O4S

Frequencies (harmonic, cm-1): 34, 51, 71, 90, 98, 111, 127, 132, 160, 182, 194, 226, 242, 294, 311, 328, 335, 429, 444, 449, 459, 522, 539, 564, 584, 607, 686, 697, 709, 744, 848, 866, 965, 969, 1004, 1065, 1068, 1091, 1108, 1156, 1158, 1166, 1209, 1220, 1284, 1302, 1387, 1402, 1410, 1432, 1434, 1459, 1470, 1473, 1479, 1510, 1525, 1575, 1678, 1808, 3029, 3072, 3128, 3150, 3171, 3186, 3190, 3545, 3836
Zero-point energy: 4.851 eV
Entropy at 298.15 K (vibrations below 60 cm^-1 counted as 60): 539.5 J/(mol K)
Rotational constants (GHz): 0.658, 0.407, 0.290